Geometry and vibrations (computed, gas phase, Å, at the energy minimum):

CN(C)CSC(=O)CBr, C5H10BrNOS

Harmonic vibrations (cm^-1): 32, 39, 76, 113, 154, 200, 214, 248, 265, 331, 399, 443, 474, 500, 550, 633, 660, 717, 842, 900, 932, 1049, 1075, 1089, 1123, 1176, 1185, 1191, 1241, 1290, 1342, 1368, 1445, 1454, 1467, 1481, 1487, 1500, 1511, 1527, 1737, 2971, 2975, 3080, 3082, 3090, 3110, 3129, 3142, 3152, 3192
Zero-point energy: 397 kJ/mol
Entropy at 298.15 K (vibrations below 60 cm^-1 counted as 60): 445.4 J/(mol K)
Rotational constants (GHz): 1.640, 0.488, 0.450

19
CN(C)CSC(=O)CBr
H -0.5198 -0.9200 3.4968
H 0.0317 -1.2225 -1.7359
H 1.4462 -0.3641 -2.3721
C 0.9020 1.9749 -1.2878
C -1.0883 0.8336 -0.5869
C 0.7306 -0.4100 -1.5535
C -0.4333 -1.6604 2.7091
H 1.4422 1.9148 -0.3332
H -1.6207 1.7809 -0.6261
O -1.3154 -1.8512 0.5044
H 1.6319 2.0003 -2.0942
H -1.7601 0.0077 -0.8079
Br 1.4450 -2.1329 2.5921
C -0.8721 -1.1291 1.3632
H -0.9768 -2.5688 2.9417
N 0.0093 0.8496 -1.4899
H 0.3319 2.9025 -1.3084
S -0.6623 0.6196 1.2144
H 1.2780 -0.6247 -0.6258

C=Cc1nc2c(Cl)nnnc2c(/C=N/O)c1Cl, C9H5Cl2N5O

Harmonic vibrations (cm^-1): 30, 41, 58, 82, 121, 127, 146, 171, 225, 228, 260, 308, 335, 344, 361, 378, 404, 452, 467, 524, 533, 547, 619, 629, 647, 684, 729, 781, 791, 838, 878, 950, 964, 986, 988, 1009, 1013, 1016, 1091, 1162, 1218, 1253, 1295, 1310, 1341, 1382, 1409, 1416, 1455, 1468, 1553, 1576, 1600, 1664, 1668, 3161, 3168, 3230, 3262, 3832
Zero-point energy: 360 kJ/mol
Entropy at 298.15 K (vibrations below 60 cm^-1 counted as 60): 518.8 J/(mol K)
Rotational constants (GHz): 0.536, 0.304, 0.195

22
C=Cc1nc2c(Cl)nnnc2c(/C=N/O)c1Cl
N 0.5121 -1.9328 -3.0353
O -4.3689 0.8716 -1.5184
C 1.2381 -0.7847 -0.6460
H 0.3991 1.5702 3.0517
Cl 3.7712 -1.6916 -0.9677
H -4.8887 1.6348 -1.2541
C -0.6526 0.5676 0.7454
C -2.3825 0.0851 -1.0683
H 3.0821 0.2205 2.4453
N 1.6085 -0.2367 0.5207
H -2.6338 -0.6729 -1.8011
N -0.3726 -1.2825 -2.3675
C 1.1220 0.9905 2.5010
C 2.3524 0.8034 2.9880
C -0.0485 -0.6969 -1.1769
N -3.1960 1.0336 -0.7958
C -1.0495 0.0260 -0.4636
Cl -1.7681 1.4033 1.7497
C 0.6966 0.4185 1.2155
H 2.6352 1.2343 3.9365
N 1.7996 -2.0520 -2.5960
C 2.1446 -1.5093 -1.4631

C#CC/C=N/CC(=O)OC, C7H9NO2

Harmonic vibrations (cm^-1): 19, 33, 73, 82, 148, 169, 210, 256, 305, 321, 349, 372, 525, 547, 618, 646, 660, 731, 837, 913, 960, 1006, 1008, 1042, 1094, 1119, 1186, 1215, 1228, 1242, 1259, 1312, 1384, 1402, 1465, 1479, 1490, 1497, 1508, 1733, 1805, 2179, 2999, 3032, 3044, 3068, 3114, 3133, 3151, 3184, 3465
Zero-point energy: 392 kJ/mol
Entropy at 298.15 K (vibrations below 60 cm^-1 counted as 60): 439.5 J/(mol K)
Rotational constants (GHz): 5.682, 0.457, 0.441

19
C#CC/C=N/CC(=O)OC
C -1.3413 3.6790 1.0181
C 1.4524 -3.5237 -0.4307
H -0.3306 4.0035 1.2492
C -0.6245 1.5972 0.2569
H 2.4655 -1.7304 -0.9039
H 2.1771 -2.0066 0.8122
H -0.8889 1.1072 -1.8041
H -0.3590 -1.6090 0.3242
H 0.9586 -5.7032 -0.8056
C 1.1817 -4.6806 -0.6297
N 0.4867 -0.2019 -0.9397
H -1.6138 -0.0234 -0.6513
H -1.7935 3.2573 1.9118
O -0.0397 1.4188 1.2916
C 1.7431 -2.1120 -0.1850
O -1.3194 2.7053 -0.0333
C 0.5048 -1.2657 -0.2541
C -0.7262 0.5847 -0.8659
H -1.9330 4.5035 0.6390